# Conformers of NC(=O)N(N)C(F)(F)n1ncnc1Cl (computed, isolated molecules, atoms numbered as in the SMILES, hydrogens last, ±0.1 kcal/mol)

conformer: shape, energy above the lowest (kcal/mol)
1: H15-N1-C2-O3 -9°; N1-C2-N4-N5 -24°; C2-N4-N5-H17 -95°; C2-N4-C6-F7 178°; N4-C6-N9-N10 39°, 0.00
2: H15-N1-C2-O3 9°; N1-C2-N4-N5 -169°; C2-N4-N5-H17 -82°; C2-N4-C6-F7 53°; N4-C6-N9-N10 7°, 2.09
3: H15-N1-C2-O3 -176°; N1-C2-N4-N5 12°; C2-N4-N5-H17 102°; C2-N4-C6-F7 165°; N4-C6-N9-N10 -123°, 2.76
4: H15-N1-C2-O3 163°; N1-C2-N4-N5 -173°; C2-N4-N5-H17 25°; C2-N4-C6-F7 -59°; N4-C6-N9-N10 -71°, 3.38
5: H15-N1-C2-O3 164°; N1-C2-N4-N5 -173°; C2-N4-N5-H17 -78°; C2-N4-C6-F7 -59°; N4-C6-N9-N10 114°, 3.72